A distorted molecule, computed forces (eV/Å, ±0.009) and positions (Å). Atoms in the order of the SMILES, hydrogens last

COCC[C@@](O)(OC)c1ccc(C#N)cc1

Energy above the relaxed shape: 11.857 eV

{"atoms": ["C", "O", "C", "C", "C", "O", "O", "C", "C", "C", "C", "C", "C", "N", "C", "C", "H", "H", "H", "H", "H", "H", "H", "H", "H", "H", "H", "H", "H", "H", "H"],
 "forces": [[-2.675, 9.011, 3.687], [2.529, -4.994, -1.077], [-9.186, 5.928, 3.106], [3.297, -13.28, -3.946], [-3.533, -1.067, -8.797], [-2.826, 6.437, 2.589], [0.656, 0.148, 3.557], [-1.984, -6.423, 1.167], [4.122, -0.163, 0.981], [0.603, -0.813, -3.962], [-7.581, 4.478, 8.069], [9.954, 4.562, -9.174], [-0.887, 0.353, 0.627], [1.191, -2.18, -1.125], [-2.059, -2.971, 2.006], [-7.235, -12.631, 7.941], [0.513, -0.962, 1.02], [-0.234, -1.854, 0.169], [0.516, -0.563, -2.975], [1.474, 0.605, -2.141], [2.553, -0.395, 0.726], [0.678, 2.018, 3.047], [1.487, 3.711, 0.012], [3.552, -3.053, -1.104], [-0.029, 0.305, 0.104], [3.175, 4.198, -1.073], [-0.789, 2.05, 0.413], [-0.426, -0.237, 0.701], [-1.418, -3.058, 1.24], [1.166, -0.487, -0.491], [3.399, 11.328, -5.297]],
 "positions": [[-1.99, 3.886, 0.203], [-1.333, 2.907, -0.27], [-1.968, 1.692, 0.112], [-1.384, 0.63, -0.367], [0.145, 0.326, 0.383], [0.989, 1.144, -0.363], [-0.102, 0.51, 1.631], [1.13, 0.472, 2.366], [0.48, -1.004, -0.262], [0.165, -2.162, 0.385], [0.618, -3.471, -0.269], [1.614, -3.503, -0.944], [2.244, -4.619, -1.481], [2.54, -5.593, -1.989], [2.209, -2.103, -1.696], [1.726, -0.911, -1.367], [-1.523, 4.859, -0.155], [-2.958, 4.233, -0.243], [-2.133, 3.981, 1.43], [-2.268, 1.613, 1.271], [-3.13, 1.827, -0.314], [-1.409, 0.27, -1.575], [-2.05, -0.543, -0.111], [0.181, 2.22, -0.164], [0.877, 0.399, 3.415], [1.634, 1.264, 2.114], [1.683, -0.533, 2.098], [-0.584, -2.141, 1.135], [0.33, -4.272, 0.263], [2.779, -2.223, -2.573], [1.983, -0.154, -1.731]]}